**Computed reaction enthalpies from bond strengths (gas phase, 298.15 K, bond dissociation enthalpies in kcal/mol, from a machine-learned potential, ±0.5 kcal/mol)**

C#CCNC(C)=O + hydrogen peroxide (OO) → water (O) + CC(=O)NCC#CO: ΔH -56.9 kcal/mol
  broken: H-C in C#CCNC(C)=O 133.7, O-O in hydrogen peroxide (OO) 50.1
  formed: H-O in water (O) 118.6, C-O in CC(=O)NCC#CO 122.1

C#CCOc1ccccc1 + hydrogen ([H][H]) → benzene (c1ccccc1) + hydroxymethylacetylene (C#CCO): ΔH -12.9 kcal/mol
  broken: C-O in C#CCOc1ccccc1 101.9, H-H in hydrogen ([H][H]) 104.1
  formed: C-H in benzene (c1ccccc1) 112.6, O-H in hydroxymethylacetylene (C#CCO) 106.3